Conformers (computed, gas phase, atoms numbered as in the SMILES, hydrogens last, ±0.4 kJ/mol)

**COP(=O)(OC)OCC#N**

| conformer | shape | ΔE (kJ/mol) |
| --- | --- | --- |
| 1 | C1-O2-P3-O4 59°; O2-P3-O5-C6 172°; O2-P3-O7-C8 -132°; P3-O7-C8-C9 -92° | 0.00 |
| 2 | C1-O2-P3-O4 -47°; O2-P3-O5-C6 -53°; O2-P3-O7-C8 -169°; P3-O7-C8-C9 -90° | 0.34 |
| 3 | C1-O2-P3-O4 -43°; O2-P3-O5-C6 82°; O2-P3-O7-C8 -164°; P3-O7-C8-C9 161° | 1.05 |
| 4 | C1-O2-P3-O4 -52°; O2-P3-O5-C6 -51°; O2-P3-O7-C8 -126°; P3-O7-C8-C9 102° | 1.77 |
| 5 | C1-O2-P3-O4 -53°; O2-P3-O5-C6 -49°; O2-P3-O7-C8 -157°; P3-O7-C8-C9 167° | 3.08 |

**CCCC(C)(C)C1CC1**

| conformer | shape | ΔE (kJ/mol) |
| --- | --- | --- |
| 1 | C1-C2-C3-C4 -179°; C2-C3-C4-C5 180°; C3-C4-C7-C8 -168° | 0.00 |
| 2 | C1-C2-C3-C4 179°; C2-C3-C4-C5 -62°; C3-C4-C7-C8 -85° | 1.39 |
| 3 | C1-C2-C3-C4 179°; C2-C3-C4-C5 -64°; C3-C4-C7-C8 -42° | 3.44 |
| 4 | C1-C2-C3-C4 170°; C2-C3-C4-C5 40°; C3-C4-C7-C8 -57° | 7.64 |
| 5 | C1-C2-C3-C4 -96°; C2-C3-C4-C5 -66°; C3-C4-C7-C8 -159° | 10.26 |

**CONC(=O)NC(C)C**

| conformer | shape | ΔE (kJ/mol) |
| --- | --- | --- |
| 1 | C1-O2-N3-C4 122°; O2-N3-C4-O5 161°; N3-C4-N6-C7 177°; C4-N6-C7-C8 -76° | 0.00 |
| 2 | C1-O2-N3-C4 -124°; O2-N3-C4-O5 -161°; N3-C4-N6-C7 -179°; C4-N6-C7-C8 -64° | 6.38 |
| 3 | C1-O2-N3-C4 -95°; O2-N3-C4-O5 21°; N3-C4-N6-C7 -165°; C4-N6-C7-C8 -164° | 16.95 |
| 4 | C1-O2-N3-C4 94°; O2-N3-C4-O5 -21°; N3-C4-N6-C7 167°; C4-N6-C7-C8 -157° | 18.29 |

**CCOc1cc(N(c2nc[nH]n2)C(C)C)c(C(=O)O)s1**

| conformer | shape | ΔE (kJ/mol) |
| --- | --- | --- |
| 1 | C1-C2-O3-C4 -179°; C2-O3-C4-C5 180°; C5-C6-N7-C8 -65°; C6-N7-C8-N9 166°; C6-N7-C13-C14 54° | 0.00 |
| 2 | C1-C2-O3-C4 -180°; C2-O3-C4-C5 0°; C5-C6-N7-C8 -117°; C6-N7-C8-N9 -174°; C6-N7-C13-C14 31° | 8.55 |
| 3 | C1-C2-O3-C4 180°; C2-O3-C4-C5 176°; C5-C6-N7-C8 -122°; C6-N7-C8-N9 9°; C6-N7-C13-C14 29° | 9.23 |
| 4 | C1-C2-O3-C4 180°; C2-O3-C4-C5 -178°; C5-C6-N7-C8 41°; C6-N7-C8-N9 -153°; C6-N7-C13-C14 -143° | 9.82 |
| 5 | C1-C2-O3-C4 -79°; C2-O3-C4-C5 -2°; C5-C6-N7-C8 -135°; C6-N7-C8-N9 28°; C6-N7-C13-C14 -142° | 12.61 |

**Clc1ccc([C@H]2N[C@@H]2Cc2ccccc2)cc1**

| conformer | shape | ΔE (kJ/mol) |
| --- | --- | --- |
| 1 | C4-C5-C6-N7 166°; N7-C8-C9-C10 -40°; C8-C9-C10-C11 -91° | 0.00 |
| 2 | C4-C5-C6-N7 -11°; N7-C8-C9-C10 -160°; C8-C9-C10-C11 90° | 4.59 |
| 3 | C4-C5-C6-N7 -38°; N7-C8-C9-C10 81°; C8-C9-C10-C11 -78° | 5.20 |

**COC(=O)c1ccc(F)nc1**

| conformer | shape | ΔE (kJ/mol) |
| --- | --- | --- |
| 1 | C1-O2-C3-O4 0°; O2-C3-C5-C6 -180° | 0.00 |
| 2 | C1-O2-C3-O4 0°; O2-C3-C5-C6 0° | 1.36 |